Heats of reaction, computed (isolated molecules, 298.15 K, ±0.6 kcal/mol):

| reaction | type | reaction enthalpy (kcal/mol) |
| --- | --- | --- |
| CC=C=CCC(=O)O ⇌ CC=C=CC + O=C=O (carbon dioxide) | loss of carbon dioxide | -7.7 |
| CC=C=CCC(=O)O + ClCl (chlorine) ⇌ CC=C=CC(Cl)C(=O)O + Cl (hydrogen chloride) | chlorination of a saturated carbon | -25.3 |
| CC=C=CCC(=O)O + O (water) ⇌ CC=CC(O)CC(=O)O | addition of water to the C=C bond | -22.6 |
| CC=C=CCC(=O)O + ClCl (chlorine) ⇌ O=C(O)CC=C=CCCl + Cl (hydrogen chloride) | chlorination of a saturated carbon | -27.4 |
| CC=C=CCCO ⇌ CC=C=CCC=O + [H][H] (hydrogen) | loss of hydrogen from the alcohol | 18.4 |
| CC=C=CCCO + C=CC=C (1,3-butadiene) ⇌ CC=C1CC=CCC1CCO | Diels-Alder reaction with 1,3-butadiene | -50.1 |
| CC=C=CCCO + BrBr (bromine) ⇌ CC=C(Br)C(Br)CCO | addition of bromine to the C=C bond | -40.1 |
| CC=C=CCCO + O (water) ⇌ CC=C(O)CCCO | addition of water to the C=C bond | -26.3 |